Enthalpies of isomers of C9H18ClN3O, calculated (isolated molecules, 298.15 K, from a machine-learned potential, ±0.01 eV):

isomer	enthalpy above the lowest of these (eV)
NC[C@]1(N[C@H]2CCN[C@@H]2Cl)CCCO1	0.000
NC[C@]1(N[C@@H]2CCN[C@@H]2Cl)CCCO1	0.001
NC[C@]1(N[C@H]2CCN[C@H]2Cl)CCCO1	0.019
NC[C@]1(N[C@@H]2CCN[C@H]2Cl)CCCO1	0.102